**Proton affinities (calculated, isolated molecules, 298.15 K, from a machine-learned potential, ±0.4 kcal/mol)**

**CCC=NCCF**

ion formed: atom; proton affinity (kcal/mol)
CCC=[NH+]CCF: N; 223.8

**CCC=NC[SiH3]**

CCC=[NH+]C[SiH3]: N; 224.8